## Calculated enthalpies of homolysis (gas phase, 298.15 K, some bonds left out, from a machine-learned potential, ±0.5 kcal/mol)

### CB(C)C[Si](C)(C)C

bond	radicals formed	enthalpy of homolysis (kcal/mol)
C-Si	[CH2]B(C)C + C[Si](C)C	89.7
C-Si	CB(C)C[Si](C)C + methyl radical, [CH3]	91.8
C-H	[CH2]B(C)C[Si](C)(C)C + hydrogen atom, [H]	96.1
C-H	CB(C)[CH][Si](C)(C)C + hydrogen atom, [H]	98.6
C-H	[CH2][Si](C)(C)CB(C)C + hydrogen atom, [H]	101.4
C-B	methyl radical, [CH3] + C[B]C[Si](C)(C)C	103.1
C-B	C[B]C + [CH2][Si](C)(C)C	105.4

### CB(C)Cc1ccc(C(F)(F)F)cc1

bond	radicals formed	enthalpy of homolysis (kcal/mol)
C-H	CB(C)[CH]c1ccc(C(F)(F)F)cc1 + hydrogen atom, [H]	86.0
C-B	C[B]C + [CH2]c1ccc(C(F)(F)F)cc1	91.1
C-H	[CH2]B(C)Cc1ccc(C(F)(F)F)cc1 + hydrogen atom, [H]	96.0
C-C	[CH2]B(C)C + FC(F)(F)c1cc[c]cc1	97.9
C-C	CB(C)Cc1cc[c]cc1 + F[C](F)F	111.5
C-H	CB(C)Cc1[c]cc(C(F)(F)F)cc1 + hydrogen atom, [H]	112.9
C-H	CB(C)Cc1c[c]c(C(F)(F)F)cc1 + hydrogen atom, [H]	113.9
C-F	CB(C)Cc1ccc([C](F)F)cc1 + fluorine atom, [F]	119.8

### CB(C)Cc1ccc(Cl)cc1

bond	radicals formed	enthalpy of homolysis (kcal/mol)
C-H	CB(C)[CH]c1ccc(Cl)cc1 + hydrogen atom, [H]	84.8
C-B	C[B]C + [CH2]c1ccc(Cl)cc1	90.4
C-H	[CH2]B(C)Cc1ccc(Cl)cc1 + hydrogen atom, [H]	96.3
C-Cl	CB(C)Cc1cc[c]cc1 + chlorine atom, [Cl]	97.3
C-C	[CH2]B(C)C + Clc1cc[c]cc1	97.6
C-H	CB(C)Cc1[c]cc(Cl)cc1 + hydrogen atom, [H]	112.5
C-H	CB(C)Cc1c[c]c(Cl)cc1 + hydrogen atom, [H]	114.1

### CB(C)Cc1ccc([N+](=O)[O-])cc1

bond	radicals formed	enthalpy of homolysis (kcal/mol)
C-N	CB(C)Cc1cc[c]cc1 + O=[N+][O-]	74.9
C-H	CB(C)[CH]c1ccc([N+](=O)[O-])cc1 + hydrogen atom, [H]	85.8
C-B	C[B]C + [CH2]c1ccc([N+](=O)[O-])cc1	90.7
C-H	[CH2]B(C)Cc1ccc([N+](=O)[O-])cc1 + hydrogen atom, [H]	96.0
C-C	[CH2]B(C)C + O=[N+]([O-])c1cc[c]cc1	98.5
C-B	methyl radical, [CH3] + C[B]Cc1ccc([N+](=O)[O-])cc1	104.3
C-H	CB(C)Cc1[c]cc([N+](=O)[O-])cc1 + hydrogen atom, [H]	113.1
C-H	CB(C)Cc1c[c]c([N+](=O)[O-])cc1 + hydrogen atom, [H]	115.2

### CB(C)Cc1ccccc1

bond	radicals formed	enthalpy of homolysis (kcal/mol)
C-H	CB(C)[CH]c1ccccc1 + hydrogen atom, [H]	85.0
C-B	C[B]C + benzyl radical, [CH2]c1ccccc1	90.6
C-C	[CH2]B(C)C + phenyl radical, [c]1ccccc1	96.7
C-B	methyl radical, [CH3] + C[B]Cc1ccccc1	103.9
C-H	CB(C)Cc1[c]cccc1 + hydrogen atom, [H]	112.3
C-H	CB(C)Cc1c[c]ccc1 + hydrogen atom, [H]	112.3
C-H	CB(C)Cc1cc[c]cc1 + hydrogen atom, [H]	112.9

### CB(C)Cc1ccco1

bond	radicals formed	enthalpy of homolysis (kcal/mol)
C-H	CB(C)[CH]c1ccco1 + hydrogen atom, [H]	79.1
C-B	C[B]C + [CH2]c1ccco1	88.0
C-H	[CH2]B(C)Cc1ccco1 + hydrogen atom, [H]	96.1
C-B	methyl radical, [CH3] + C[B]Cc1ccco1	104.3
C-C	[CH2]B(C)C + [c]1ccco1	106.7
C-H	CB(C)Cc1c[c]co1 + hydrogen atom, [H]	119.6
C-H	CB(C)Cc1cc[c]o1 + hydrogen atom, [H]	119.7
C-H	CB(C)Cc1[c]cco1 + hydrogen atom, [H]	119.8

### CB(C)Cc1cccs1

bond	radicals formed	enthalpy of homolysis (kcal/mol)
C-H	CB(C)[CH]c1cccs1 + hydrogen atom, [H]	79.5
C-B	C[B]C + [CH2]c1cccs1	88.0
C-H	[CH2]B(C)Cc1cccs1 + hydrogen atom, [H]	96.0
C-C	[CH2]B(C)C + [c]1cccs1	102.0
C-B	methyl radical, [CH3] + C[B]Cc1cccs1	104.1
C-H	CB(C)Cc1c[c]cs1 + hydrogen atom, [H]	115.0
C-H	CB(C)Cc1[c]ccs1 + hydrogen atom, [H]	115.1
C-H	CB(C)Cc1cc[c]s1 + hydrogen atom, [H]	117.6

### CB(C)Cc1ccncc1

bond	radicals formed	enthalpy of homolysis (kcal/mol)
C-H	CB(C)[CH]c1ccncc1 + hydrogen atom, [H]	87.1
C-B	C[B]C + [CH2]c1ccncc1	92.1
C-H	[CH2]B(C)Cc1ccncc1 + hydrogen atom, [H]	96.0
C-C	[CH2]B(C)C + [c]1ccncc1	97.3
C-B	methyl radical, [CH3] + C[B]Cc1ccncc1	104.2
C-H	CB(C)Cc1c[c]ncc1 + hydrogen atom, [H]	107.1
C-H	CB(C)Cc1[c]cncc1 + hydrogen atom, [H]	112.9